# Hydration of the carbonyl group with O by substituent (computed, isolated molecules, 298.15 K, ±2 kJ/mol)

substituent: molecule; product; reaction enthalpy (kJ/mol)
nitro: C#CCC(=O)C[N+](=O)[O-]; C#CCC(O)(O)C[N+](=O)[O-]; -45.1
methylsulfonyl: C#CCC(=O)CS(C)(=O)=O; C#CCC(O)(O)CS(C)(=O)=O; -42.5
carboxy: C#CCC(=O)CC(=O)O; C#CCC(O)(O)CC(=O)O; -40.3
dimethylamino: C#CCC(=O)CN(C)C; C#CCC(O)(O)CN(C)C; -39.9
oxiranyl: C#CCC(=O)CC1CO1; C#CCC(O)(O)CC1CO1; -38.9
aminomethyl: C#CCC(=O)CCN; C#CCC(O)(O)CCN; -38.4
vinyl: C#CCC(=O)CC=C; C#CCC(O)(O)CC=C; -36.8
methylthio: C#CCC(=O)CSC; C#CCC(O)(O)CSC; -36.0
cyclopropyl: C#CCC(=O)CC1CC1; C#CCC(O)(O)CC1CC1; -33.7
trifluoromethyl: C#CCC(=O)CC(F)(F)F; C#CCC(O)(O)CC(F)(F)F; -33.0
H: C#CCC(C)=O; C#CCC(C)(O)O; -29.9
benzyl: C#CCC(=O)CCc1ccccc1; C#CCC(O)(O)CCc1ccccc1; -29.6
carboxymethyl: C#CCC(=O)CCC(=O)O; C#CCC(O)(O)CCC(=O)O; -29.5